Geometry (calculated, isolated molecules, Å, at the energy minimum):

CC(C)(C)[C@H]1CCCC[C@H](S(=O)(=O)c2ccccc2/C=N\O)CC1, C19H29NO3S:

53
CC(C)(C)[C@H]1CCCC[C@H](S(=O)(=O)c2ccccc2/C=N\O)CC1
H 1.364 0.499 3.240
H 0.786 -3.076 -1.790
C 0.746 2.005 -3.032
H -0.963 -2.314 4.192
H 0.256 4.085 -3.090
H -0.842 1.734 2.694
H -3.008 -2.416 -0.219
H 1.540 -1.461 0.212
C 0.369 -0.981 -1.535
H -0.464 -0.307 -1.743
C -0.092 -2.436 -1.675
C -0.583 -0.968 1.854
H 0.097 -1.823 1.949
H 0.640 0.737 1.403
C 1.044 3.364 -2.930
H -2.389 0.912 2.920
C -0.655 -0.360 3.285
O -1.504 2.712 -1.715
N -1.715 1.910 -2.846
H -1.424 1.374 4.316
C 0.055 0.007 0.847
H -2.215 -2.354 2.026
H -0.248 -3.094 0.362
H 0.721 0.218 4.851
H -2.710 -0.741 1.565
C -1.369 0.993 3.296
C 0.762 -0.184 3.838
H -2.401 2.857 -1.405
H -0.719 0.589 0.337
H 1.280 -1.144 3.879
H -0.742 0.921 -4.266
C -1.947 -1.505 1.395
C 3.347 2.864 -2.424
H 1.781 0.152 -0.397
C 3.067 1.505 -2.501
C -0.619 1.583 -3.419
O 2.743 -1.321 -2.620
C 2.333 3.790 -2.636
C -2.034 -1.950 -0.065
H -2.453 -1.381 4.000
H -1.332 -3.893 -0.737
H -0.673 -2.522 -2.593
H 3.831 0.760 -2.332
S 1.493 -0.669 -2.892
C -0.916 -2.918 -0.482
C -1.391 -1.310 4.233
H -1.302 -0.950 5.259
H 2.543 4.848 -2.571
H 4.350 3.194 -2.194
C 1.013 -0.597 -0.200
H -2.031 -1.072 -0.712
O 0.799 -0.948 -4.120
C 1.779 1.083 -2.810

Rotational constants (GHz): 0.318, 0.151, 0.136

CC(C)(C)[C@H]1CCCC[C@@H](S(=O)(=O)c2ccccc2/C=N/O)CC1, C19H29NO3S:

53
CC(C)(C)[C@H]1CCCC[C@@H](S(=O)(=O)c2ccccc2/C=N/O)CC1
H -2.117 1.768 0.912
S -1.141 2.195 -1.643
H -4.304 -1.565 -1.906
H -1.095 -0.723 1.348
C -5.114 1.684 -1.365
H -5.970 2.322 -1.197
C 2.627 -2.884 0.524
C -3.839 2.234 -1.406
H -0.897 2.991 1.195
C -4.180 -0.502 -1.759
H 0.895 -1.974 2.096
C 0.959 -0.889 2.014
H 1.544 -0.548 2.874
H 1.486 1.541 -1.323
H 1.321 2.852 -0.166
H -3.676 3.293 -1.263
H -6.269 -0.120 -1.505
H 3.475 -3.472 0.171
C -1.044 1.918 1.059
H 3.683 -1.376 2.571
C 2.987 -1.395 0.509
H 2.379 -3.240 1.522
H 3.852 -0.050 -0.996
H 0.271 1.584 2.754
H 2.824 -1.325 -1.653
C 3.559 -1.092 -0.879
N -1.801 -2.059 -1.603
C 1.716 -0.527 0.729
H -0.484 0.407 -0.363
H 1.931 1.409 1.678
H 3.056 1.155 0.389
H 4.928 -1.756 1.385
H 4.380 -0.094 1.576
O -1.339 3.599 -1.418
C -2.890 0.031 -1.814
H 1.070 -0.786 -0.119
H -0.792 -3.621 -1.547
C -5.280 0.315 -1.536
H 4.444 -1.704 -1.061
C 4.052 -1.134 1.574
H -0.869 -0.501 -2.581
H 1.780 -3.082 -0.136
H -1.421 1.354 3.066
C -0.331 1.478 -0.213
C 2.020 0.987 0.679
C -2.739 1.415 -1.633
O -0.444 1.759 -2.823
O -0.633 -2.754 -1.928
C -0.638 1.160 2.331
H -0.876 -0.837 3.068
C -0.474 -0.360 2.173
C 1.161 1.781 -0.310
C -1.743 -0.862 -2.048

Rotational constants (GHz): 0.359, 0.156, 0.140

CC(C)(C)[C@H]1CCCC[C@@H](S(=O)(=O)c2ccccc2/C=N\O)CC1, C19H29NO3S:

53
CC(C)(C)[C@H]1CCCC[C@@H](S(=O)(=O)c2ccccc2/C=N\O)CC1
H 1.115 1.462 -0.236
H -0.845 2.040 -2.394
H 3.181 3.130 -3.560
H -2.614 1.765 0.961
O -1.583 -3.254 -0.876
H -4.142 -2.412 4.257
H 3.514 0.960 -0.552
O 1.572 -2.712 2.858
H -0.252 -4.189 4.008
C -0.490 -0.550 -1.626
H -0.480 -1.490 -2.179
H 1.440 3.371 -3.471
H -0.568 3.025 0.479
H 0.162 -1.398 0.239
C 2.240 2.660 -3.268
N 1.438 -3.495 1.703
C 2.294 2.266 -1.792
C -3.262 -2.664 3.684
C 3.494 1.340 -1.576
C 0.215 -3.736 1.418
C -3.178 -2.298 2.346
C -1.073 -3.664 3.543
H 3.449 4.016 -1.254
C -1.943 1.408 0.178
C 0.986 1.573 -1.317
C -0.976 -3.320 2.194
O -3.266 -1.497 -0.384
H 4.422 1.886 -1.749
H -3.977 -1.761 1.856
H 2.524 -2.607 2.916
H 0.916 0.240 -3.002
H -1.588 -0.121 1.656
C 0.825 0.170 -1.915
H -1.339 0.019 -2.004
H 2.094 1.792 -3.912
H -2.592 1.001 -0.598
H 1.641 -0.471 -1.576
C -1.080 0.292 0.782
H -0.153 0.715 1.171
H -2.263 -3.627 5.321
C 2.528 3.520 -0.946
H 1.718 4.242 -1.041
H 0.075 -4.298 0.505
C -0.266 2.440 -1.557
C -0.716 -0.875 -0.149
C -1.174 2.624 -0.340
C -2.046 -2.631 1.610
S -2.007 -2.126 -0.093
C -2.206 -3.344 4.279
H -1.908 3.397 -0.582
H 2.625 3.259 0.110
H 3.481 0.489 -2.255
H 0.037 3.438 -1.871

Rotational constants (GHz): 0.382, 0.132, 0.120

CC(C)(C)[C@H]1CCCC[C@@H](S(C)(=O)=O)C1, C12H24O2S:

39
CC(C)(C)[C@H]1CCCC[C@@H](S(C)(=O)=O)C1
H 3.069 1.192 2.084
C 0.351 -0.088 -2.507
H -0.010 0.950 2.674
C 2.440 0.667 1.363
O -3.584 -2.400 0.449
C -0.109 -0.539 0.353
H -1.584 0.872 -2.295
H 0.716 -1.108 -2.358
H -0.398 2.527 1.989
H 2.289 3.421 1.237
H 0.560 -1.303 -0.053
C 1.250 1.546 0.977
H -0.064 -0.620 1.437
C -1.179 -0.121 -2.509
H -2.836 -1.261 -1.718
C -1.766 -1.153 -1.546
H -0.259 -3.289 1.140
H -1.722 -4.275 1.400
C 0.420 1.846 2.228
O -2.158 -1.645 2.336
H 0.951 3.508 0.090
H 0.954 1.869 -1.879
C 0.351 0.861 -0.087
H -0.547 1.487 -0.146
H 2.048 0.596 -1.401
C 0.989 0.853 -1.482
H 1.044 2.325 2.984
H -1.527 -0.383 -3.509
H 2.120 -0.267 1.827
H -2.169 0.035 0.203
H -1.308 -2.120 -1.775
H 0.707 0.210 -3.494
H 3.062 0.424 0.501
H 2.476 2.747 -0.379
C -1.260 -3.510 0.781
S -2.286 -2.082 0.973
C -1.550 -0.827 -0.072
H -1.254 -3.825 -0.259
C 1.773 2.880 0.442

Rotational constants (GHz): 0.789, 0.364, 0.289

CC(C)(C)[C@H]1CCCC[C@@H]1NO, C10H21NO:

33
CC(C)(C)[C@H]1CCCC[C@@H]1NO
C 1.922 -1.643 -0.875
H 3.261 -0.112 -0.190
C 1.896 -0.631 1.390
H 0.193 -1.219 -2.055
C -1.324 0.577 -0.580
C 2.775 -1.009 0.209
C 0.783 -0.720 -1.290
H -0.617 2.507 0.131
O -0.520 -0.399 2.831
C 0.758 0.304 0.979
H 2.487 -0.139 2.168
C -1.913 0.038 -1.889
H -0.059 2.097 -1.499
H -1.727 2.594 -1.235
H 0.647 1.140 2.808
H -2.762 -0.473 0.671
H 1.504 -2.581 -0.498
H 1.203 0.180 -1.753
H -2.839 0.568 -2.113
H -1.470 -0.275 2.774
H -3.336 1.068 0.039
H -2.147 -1.026 -1.810
N -0.015 0.759 2.140
H -1.241 0.179 -2.734
C -0.898 2.029 -0.805
H 3.569 -1.686 0.527
H -2.178 1.061 1.365
H 1.201 1.225 0.581
C -2.464 0.554 0.447
H 1.466 -1.530 1.835
C -0.127 -0.312 -0.119
H 2.527 -1.894 -1.748
H -0.555 -1.234 0.294

Rotational constants (GHz): 1.141, 0.827, 0.580

CC(C)(C)[C@H]1CCCC[C@H]1Nc1ccc(S(C)(=O)=O)cn1, C16H26N2O2S:

47
CC(C)(C)[C@H]1CCCC[C@H]1Nc1ccc(S(C)(=O)=O)cn1
H 0.307 0.066 -1.424
C -2.448 -1.164 -1.951
H 0.013 3.081 -2.059
O 4.651 -4.390 0.739
H -3.147 -1.968 -2.181
H 0.939 2.194 -0.838
H -1.493 -1.441 -2.406
C 1.513 -2.512 1.900
C 0.584 -1.651 1.358
H -1.636 2.421 1.878
C -2.932 0.153 -2.547
H -0.353 3.601 1.615
C -1.837 1.429 -0.661
C 0.864 -1.062 0.106
H 3.752 -2.388 -0.630
C 4.972 -2.804 2.757
S 3.895 -3.861 1.835
C 0.202 2.980 -0.991
H -1.321 0.205 1.019
H 0.006 1.882 1.485
C -2.273 -1.043 -0.442
C -1.088 2.714 -0.209
N 1.987 -1.334 -0.586
H -2.367 2.234 -2.597
H 5.736 -3.451 3.184
C 2.686 -2.775 1.192
H 0.643 3.918 -0.648
H -3.933 0.375 -2.166
H -2.851 1.527 -0.253
C 2.866 -2.170 -0.047
H 5.419 -2.079 2.082
H -2.293 4.036 -1.467
H -2.945 3.787 0.155
H -0.340 -1.445 1.875
H -1.889 -1.976 -0.027
H -1.021 1.128 -2.653
H -1.540 4.828 -0.089
C -2.025 3.908 -0.418
C -1.993 1.298 -2.180
C -0.749 2.641 1.280
H 1.336 -3.001 2.848
H -3.016 0.071 -3.631
H -3.244 -0.857 0.026
N 0.037 -0.163 -0.482
H 4.404 -2.315 3.543
O 3.250 -4.735 2.772
C -1.328 0.106 -0.066

Rotational constants (GHz): 0.630, 0.121, 0.113